**Electron affinities of radicals, calculated (isolated molecules, 298.15 K, machine-learned potential, ±0.5 kcal/mol)**

radical: anion | electron affinity (kcal/mol)
[NH]CC=CC(C=O)B(O)O: [NH-]CC=CC(C=O)B(O)O | 31.1
[NH]CC=CC(C=O)c1ccc([N+](=O)[O-])cc1: [NH-]CC=CC(C=O)c1ccc([N+](=O)[O-])cc1 | 39.7
NCC=C[C](C=O)c1ccc([N+](=O)[O-])cc1: NCC=C[C-](C=O)c1ccc([N+](=O)[O-])cc1 | 63.8
NCC=C[C](C=O)B(O)O: NCC=C[C-](C=O)B(O)O | 63.8
NCC=CC(C=O)B([O])O: NCC=CC(C=O)B([O-])O | 79.4